# Electron affinities of radicals (computed, isolated molecules, 298.15 K, ±2 kJ/mol)

{"radical": "CCCN(C)C(=O)[CH]N", "anion": "CCCN(C)C(=O)[CH-]N", "electron_affinity_kj_per_mol": 85}
{"radical": "CCCN(C)C(=O)C[NH]", "anion": "CCCN(C)C(=O)C[NH-]", "electron_affinity_kj_per_mol": 111}
{"radical": "C[CH]C(=O)N(C)CCC", "anion": "C[CH-]C(=O)N(C)CCC", "electron_affinity_kj_per_mol": 132}
{"radical": "CCCN(C)C(=O)[CH]S", "anion": "CCCN(C)C(=O)[CH-]S", "electron_affinity_kj_per_mol": 143}
{"radical": "CC[CH]C(=O)N(C)CS", "anion": "CC[CH-]C(=O)N(C)CS", "electron_affinity_kj_per_mol": 173}
{"radical": "CCN(C)C(=O)[CH]Br", "anion": "CCN(C)C(=O)[CH-]Br", "electron_affinity_kj_per_mol": 181}
{"radical": "CCCN(C)C(=O)C[S]", "anion": "CCCN(C)C(=O)C[S-]", "electron_affinity_kj_per_mol": 239}
{"radical": "CCN(C)C(=O)[CH]C#N", "anion": "CCN(C)C(=O)[CH-]C#N", "electron_affinity_kj_per_mol": 247}
{"radical": "CCCC(=O)N(C)C[S]", "anion": "CCCC(=O)N(C)C[S-]", "electron_affinity_kj_per_mol": 250}